Geometry (computed, gas phase, Å, at the energy minimum):

**CC(C)[C@H]1C[C@H](N[C@H]2CO[C@H](C(C)(C)C)C2)[C@H]1Cl, C15H28ClNO**

Rotational constants (GHz): 0.890, 0.144, 0.138

46
CC(C)[C@H]1C[C@H](N[C@H]2CO[C@H](C(C)(C)C)C2)[C@H]1Cl
C 2.636 1.367 4.776
H 1.746 -0.456 -0.022
H 2.986 2.092 4.042
C -1.212 0.448 -2.312
C 1.977 -1.024 5.187
H 2.682 -1.100 6.015
C 1.848 0.921 1.756
C -0.528 0.011 -4.663
H -0.849 -0.008 -5.705
Cl 2.689 -2.206 1.889
H 3.360 1.335 5.590
H -0.737 -1.676 -2.216
H -0.581 1.344 -2.286
C -0.443 -0.745 -1.731
H -1.654 2.430 -4.127
H -0.067 -0.951 -4.437
H -2.951 -1.182 -0.778
H -2.767 0.069 0.482
C -2.341 -0.342 -0.430
H -3.112 -0.892 -4.887
C -2.747 -0.828 -3.862
H 0.409 -1.775 2.224
H -2.752 1.543 -5.188
C 2.458 -0.013 4.154
C -2.374 1.611 -4.167
H 1.433 1.926 1.696
H -3.598 -0.633 -3.210
C -1.719 0.295 -3.751
H 1.012 -0.718 5.596
C -0.893 -0.764 -0.264
C 1.182 -0.145 0.863
H 0.235 0.786 -4.563
H 1.864 -2.015 4.748
C 1.268 -1.137 2.047
H 2.925 0.958 1.597
H -0.275 1.119 0.214
H -3.204 1.852 -3.505
H -0.804 -1.756 0.179
O -2.306 0.691 -1.410
H -2.327 -1.800 -3.604
H 1.689 1.729 5.182
H 0.633 -0.636 -1.845
H 0.502 0.363 3.363
N -0.203 0.185 0.602
H 3.424 -0.345 3.763
C 1.488 0.069 2.994

**CC(C)[C@H]1C[C@H](N[C@H]2CO[C@H](C(C)(C)C)C2)[C@@H]1Cl, C15H28ClNO**

Rotational constants (GHz): 0.858, 0.147, 0.143

46
CC(C)[C@H]1C[C@H](N[C@H]2CO[C@H](C(C)(C)C)C2)[C@@H]1Cl
H -0.290 -4.168 -3.822
H 0.711 -2.020 -3.209
H 0.555 -5.187 -0.345
H -1.368 4.166 4.689
H -0.588 5.246 3.535
H 2.247 -1.904 -0.745
H -0.150 0.852 1.604
Cl -0.386 3.101 -1.292
C -0.714 4.200 3.817
C 0.688 -3.734 -1.934
C 0.950 2.722 1.588
H 1.340 2.556 2.590
H -1.604 -0.310 -0.705
H -3.160 3.427 1.489
H -1.385 -4.128 -2.437
C 0.506 -4.104 -0.465
C 0.325 1.513 0.875
C -0.785 2.472 0.331
N 1.161 0.716 0.031
C -2.698 3.962 2.317
H 0.356 -1.125 0.497
H 1.727 3.170 0.971
C -1.316 3.414 2.658
H 2.868 -3.737 -1.844
H -0.323 4.506 1.096
H -2.624 5.014 2.035
H 1.466 1.259 -0.770
H 2.052 -0.645 -1.956
C -0.398 3.474 1.440
H -0.301 -5.509 -2.672
H 0.260 3.811 4.111
H 1.286 -3.668 0.162
H -0.462 -3.763 -0.102
H 2.208 -3.913 -3.473
H 2.152 -5.267 -2.344
C 0.578 -0.540 -0.399
C -0.391 -4.426 -2.766
C 1.510 -1.337 -1.308
O -0.768 -1.811 -1.793
C 0.563 -2.222 -2.141
H -1.809 2.114 0.280
H -3.365 3.892 3.176
H -1.420 2.368 2.966
C 2.062 -4.184 -2.426
H -0.581 0.247 -2.052
C -0.686 -0.504 -1.258

**CC(C)[C@H]1C[C@@H](N[C@H]2CO[C@H](C(C)(C)C)C2)[C@H]1Cl, C15H28ClNO**

Rotational constants (GHz): 0.817, 0.183, 0.164

46
CC(C)[C@H]1C[C@@H](N[C@H]2CO[C@H](C(C)(C)C)C2)[C@H]1Cl
C 1.195 1.372 0.088
Cl -1.693 -0.717 -0.388
H 0.948 -1.281 -0.653
C 3.044 0.243 -0.780
H 0.378 -3.566 2.010
H -3.793 -4.816 1.948
H 2.559 4.536 -2.208
C 1.162 1.452 -1.442
N 1.355 -1.157 0.267
H -3.941 -1.918 3.119
H 0.196 1.310 0.513
H 0.826 -1.135 2.251
H -0.302 -3.278 0.391
C -2.806 -2.924 1.578
H -0.907 3.152 -1.688
H 3.375 2.974 -2.096
H 1.892 2.119 -3.969
H 1.116 3.708 -4.039
H -3.958 -1.084 1.560
H -4.927 -2.538 1.795
C 2.532 3.558 -1.726
H 2.535 0.166 1.331
H 0.131 3.839 -0.434
H -2.816 -4.238 3.297
C 1.214 2.858 -2.049
H -1.421 -2.128 3.000
H 1.692 2.243 0.516
C -1.084 -0.910 1.281
H -1.332 0.009 1.805
H -2.858 -3.033 0.492
C -2.863 -4.310 2.208
C 0.397 -1.429 1.290
C 1.082 2.726 -3.566
H -0.008 4.639 -1.999
C 2.046 0.122 0.357
O 2.272 0.657 -1.901
H 0.135 2.254 -3.831
H 3.808 0.990 -0.542
H 0.254 0.967 -1.813
C 0.039 3.667 -1.507
C -1.486 -2.260 1.915
C -3.976 -2.064 2.037
H 3.521 -0.703 -1.025
H -2.034 -4.934 1.876
C -0.163 -2.857 1.388
H 2.662 3.718 -0.656

**CC(=O)OC[C@H](C=O)CC(=O)O, C7H10O5**

Rotational constants (GHz): 1.405, 0.570, 0.499

22
CC(=O)OC[C@H](C=O)CC(=O)O
C 1.159 -0.380 -0.420
H -1.526 0.252 -0.348
O -0.241 2.509 0.954
H -2.495 -0.529 -3.552
C 0.672 1.937 0.410
C -0.976 0.811 -1.103
O 1.665 -0.100 2.175
H -1.072 -1.442 2.694
H 1.043 1.367 -1.577
C -0.021 -1.697 2.810
O -2.459 -0.127 -2.675
C 0.487 0.955 -0.727
O 0.439 -1.112 0.585
C -1.162 0.143 -2.434
H 1.136 -1.010 -1.303
H 1.716 2.116 0.710
O -0.289 -0.122 -3.221
H -1.452 1.791 -1.150
H 0.092 -2.753 2.573
H 0.300 -1.502 3.827
H 2.186 -0.231 -0.093
C 0.798 -0.875 1.864

**C1CC[C@]23NCC[C@H]2NC[C@@H]3C1, C10H18N2**

Rotational constants (GHz): 1.534, 0.914, 0.732

30
C1CC[C@]23NCC[C@H]2NC[C@@H]3C1
H -1.870 -1.008 0.548
H 1.898 0.435 -0.206
C 0.038 2.379 1.309
H -0.438 -0.912 2.481
H -1.478 1.099 -1.512
N -0.925 1.315 1.042
C -0.795 -1.469 -2.157
C -0.008 -0.185 -2.376
H 1.061 -0.400 -2.285
C -0.490 -2.028 -0.776
H 0.571 -2.283 -0.729
H -0.169 0.208 -3.381
H -1.789 1.673 0.653
H 0.000 -2.495 1.793
H 1.934 -0.891 2.081
N 1.337 -0.950 1.268
H 1.327 1.235 2.591
H -1.865 -1.257 -2.252
H -0.270 2.969 2.171
H -0.548 -2.207 -2.922
C -0.795 -1.044 0.358
H 0.175 3.064 0.462
C -0.422 0.856 -1.345
C 1.312 1.581 1.556
C -0.011 -1.420 1.610
H 2.216 2.160 1.376
H -1.048 -2.949 -0.599
C -0.277 0.383 0.103
C 1.188 0.359 0.620
H 0.140 1.783 -1.482